# Isomers of C12H14N2O (computed, gas phase, 298.15 K, ±3 kJ/mol)

isomer	ΔH relative to the lowest isomer listed (kJ/mol)
CN(C)c1ccc(Oc2ccccc2)[nH]1	109
CC(=O)N/C=C\[C@H]1C[C@@H]1c1ccncc1	79
N#Cc1ccc([C@](N)(O)CC2CC2)cc1	78
C=C[C@H](N/C=C\C(N)=O)c1ccccc1	30
CC(=O)c1ccc2c(N(C)C)c[nH]c2c1	19
CC(=O)c1c[nH]c2cc(N(C)C)ccc12	8
CC(=O)N/C=C/C=C/c1ccc(N)cc1	7
CN(CCc1ccccc1)C(=O)CC#N	0